Bonds broken and formed, calculated (gas phase, 298.15 K, bond dissociation enthalpies in kJ/mol, ±1.8 kJ/mol)

CC=C=CC + S -> CS + C=C=CC; broken C-C in CC=C=CC 331.4, S-H in S 380.5; formed C-S in CS 311.1, C-H in C=C=CC 375.6; ΔH 711.9 - 686.7 = 25.2 kJ/mol

CC=C=CC#N + ClCl -> N#CC=C=CCCl + Cl; broken C-H in CC=C=CC#N 376.6, Cl-Cl in ClCl 242.0; formed C-Cl in N#CC=C=CCCl 295.1, H-Cl in Cl 431.1; ΔH 618.6 - 726.2 = -107.6 kJ/mol